Enthalpies of homolysis (calculated, isolated molecules, 298.15 K, machine-learned potential, ±0.02 eV):

COC(=O)CC=Cc1ccc(F)cc1:

| bond | radicals formed | enthalpy of homolysis (eV) |
| --- | --- | --- |
| C-F | COC(=O)CC=Cc1cc[c]cc1 + fluorine atom, [F] | 5.494 |
| C-C | [CH]=CCC(=O)OC + Fc1cc[c]cc1 | 5.096 |
| C-H | COC(=O)CC=Cc1c[c]c(F)cc1 + hydrogen atom, [H] | 4.990 |
| C-H | COC(=O)CC=Cc1[c]cc(F)cc1 + hydrogen atom, [H] | 4.884 |
| C-H | COC(=O)C[C]=Cc1ccc(F)cc1 + hydrogen atom, [H] | 4.767 |
| C-H | COC(=O)CC=[C]c1ccc(F)cc1 + hydrogen atom, [H] | 4.543 |
| C-O | methoxy radical, C[O] + O=[C]CC=Cc1ccc(F)cc1 | 4.344 |
| C-H | [CH2]OC(=O)CC=Cc1ccc(F)cc1 + hydrogen atom, [H] | 4.316 |
| C-C | [CH2]C(=O)OC + [CH]=Cc1ccc(F)cc1 | 4.201 |
| C-O | methyl radical, [CH3] + [O]C(=O)CC=Cc1ccc(F)cc1 | 3.809 |
| C-H | COC(=O)[CH]C=Cc1ccc(F)cc1 + hydrogen atom, [H] | 3.338 |
| C-C | CO[C]=O + [CH2]C=Cc1ccc(F)cc1 | 3.220 |

COC(=O)CC=Cc1ccccc1:

| bond | radicals formed | enthalpy of homolysis (eV) |
| --- | --- | --- |
| C-C | [CH]=CCC(=O)OC + phenyl radical, [c]1ccccc1 | 5.061 |
| C-H | COC(=O)CC=Cc1cc[c]cc1 + hydrogen atom, [H] | 4.900 |
| C-H | COC(=O)CC=Cc1c[c]ccc1 + hydrogen atom, [H] | 4.883 |
| C-H | COC(=O)CC=Cc1[c]cccc1 + hydrogen atom, [H] | 4.869 |
| C-H | COC(=O)C[C]=Cc1ccccc1 + hydrogen atom, [H] | 4.786 |
| C-H | COC(=O)CC=[C]c1ccccc1 + hydrogen atom, [H] | 4.529 |
| C-O | methoxy radical, C[O] + O=[C]CC=Cc1ccccc1 | 4.339 |
| C-H | [CH2]OC(=O)CC=Cc1ccccc1 + hydrogen atom, [H] | 4.314 |
| C-C | [CH2]C(=O)OC + [CH]=Cc1ccccc1 | 4.202 |
| C-O | methyl radical, [CH3] + [O]C(=O)CC=Cc1ccccc1 | 3.805 |
| C-H | COC(=O)[CH]C=Cc1ccccc1 + hydrogen atom, [H] | 3.401 |
| C-C | CO[C]=O + [CH2]C=Cc1ccccc1 | 3.216 |

COC=CCC(=O)OC:

| bond | radicals formed | enthalpy of homolysis (eV) |
| --- | --- | --- |
| C-H | COC=[C]CC(=O)OC + hydrogen atom, [H] | 4.821 |
| C-H | CO[C]=CCC(=O)OC + hydrogen atom, [H] | 4.752 |
| C-O | methoxy radical, C[O] + [CH]=CCC(=O)OC | 4.370 |
| C-O | COC=CC[C]=O + methoxy radical, C[O] | 4.333 |
| C-H | [CH2]OC(=O)CC=COC + hydrogen atom, [H] | 4.309 |
| C-H | [CH2]OC=CCC(=O)OC + hydrogen atom, [H] | 4.245 |
| C-C | [CH]=COC + [CH2]C(=O)OC | 4.229 |
| C-O | COC=CCC([O])=O + methyl radical, [CH3] | 3.780 |
| C-H | COC=C[CH]C(=O)OC + hydrogen atom, [H] | 3.446 |
| C-C | [CH2]C=COC + CO[C]=O | 3.392 |
| C-O | methyl radical, [CH3] + COC(=O)CC=C[O] | 2.623 |